**Calculated conformers (gas phase, atoms numbered as in the SMILES, hydrogens last, machine-learned potential, ±0.1 kcal/mol)**

CC[C@@H]1CC[C@@H](C(F)(F)F)[C@H]2SCCC[C@@H]12:

conformer: shape | relative energy (kcal/mol)
1: C1-C2-C3-C4 68°; C5-C6-C7-F8 53°; C2 on C3 equatorial; C7 on C6 equatorial; S12 on C11 axial; C15 on C16 equatorial; C6 on C11 equatorial; C3 on C16 axial | 0.00
2: C1-C2-C3-C4 -141°; C5-C6-C7-F8 -67°; C2 on C3 equatorial; C7 on C6 equatorial; S12 on C11 axial; C15 on C16 equatorial; C6 on C11 equatorial; C3 on C16 axial | 1.27
3: C1-C2-C3-C4 -59°; C5-C6-C7-F8 172° | 4.45
4: C1-C2-C3-C4 68°; C5-C6-C7-F8 51° | 4.76
5: C1-C2-C3-C4 -148°; C5-C6-C7-F8 50° | 6.72

CC[C@@H]1CC[C@@H](C(F)(F)F)[C@H]2SCCC[C@H]12:

1: C1-C2-C3-C4 -68°; C5-C6-C7-F8 -63° | 0.00
2: C1-C2-C3-C4 -167°; C5-C6-C7-F8 -172° | 0.25
3: C1-C2-C3-C4 -141°; C5-C6-C7-F8 55° | 1.63
4: C1-C2-C3-C4 66°; C5-C6-C7-F8 180° | 2.19
5: C1-C2-C3-C4 44°; C5-C6-C7-F8 -53° | 2.32

CC[C@@H]1CC[C@@H]([C@@H](O)[C@H]2CC[C@](C#N)(C(F)(F)F)NC2)CCSC1:

1: C1-C2-C3-C4 -169°; C5-C6-C7-O8 97°; C6-C7-O8-H37 -69°; C6-C7-C9-C10 -55°; C11-C12-C15-F16 -176°; C7 on C9 equatorial; C13 on C12 axial; C15 on C12 equatorial | 0.00
2: C1-C2-C3-C4 65°; C5-C6-C7-O8 -57°; C6-C7-O8-H37 59°; C6-C7-C9-C10 165°; C11-C12-C15-F16 65°; C7 on C9 equatorial; C13 on C12 axial; C15 on C12 equatorial | 1.76
3: C1-C2-C3-C4 -59°; C5-C6-C7-O8 -178°; C6-C7-O8-H37 57°; C6-C7-C9-C10 -176°; C11-C12-C15-F16 174°; C7 on C9 equatorial; C13 on C12 axial; C15 on C12 equatorial | 2.00
4: C1-C2-C3-C4 -62°; C5-C6-C7-O8 -74°; C6-C7-O8-H37 -159°; C6-C7-C9-C10 58°; C11-C12-C15-F16 174°; C7 on C9 equatorial; C13 on C12 axial; C15 on C12 equatorial | 2.38
5: C1-C2-C3-C4 -57°; C5-C6-C7-O8 65°; C6-C7-O8-H37 -62°; C6-C7-C9-C10 146°; C11-C12-C15-F16 64°; C7 on C9 equatorial; C13 on C12 axial; C15 on C12 equatorial | 3.21

CC[C@@H]1CC[C@@H]([C@H](O)[C@@H]2CC[C@@](C#N)(C(F)(F)F)NC2)CCSC1:

1: C1-C2-C3-C4 -168°; C5-C6-C7-O8 177°; C6-C7-O8-H37 56°; C6-C7-C9-C10 -177°; C11-C12-C15-F16 -174°; C7 on C9 equatorial; C13 on C12 axial; C15 on C12 equatorial | 0.00
2: C1-C2-C3-C4 -168°; C5-C6-C7-O8 66°; C6-C7-O8-H37 164°; C6-C7-C9-C10 -141°; C11-C12-C15-F16 -174°; C7 on C9 equatorial; C13 on C12 axial; C15 on C12 equatorial | 0.78
3: C1-C2-C3-C4 -167°; C5-C6-C7-O8 43°; C6-C7-O8-H37 165°; C6-C7-C9-C10 58°; C11-C12-C15-F16 -174°; C7 on C9 equatorial; C13 on C12 axial; C15 on C12 equatorial | 0.80
4: C1-C2-C3-C4 60°; C5-C6-C7-O8 -56°; C6-C7-O8-H37 -55°; C6-C7-C9-C10 -178°; C11-C12-C15-F16 66°; C7 on C9 equatorial; C13 on C12 axial; C15 on C12 equatorial | 0.95
5: C1-C2-C3-C4 59°; C5-C6-C7-O8 -55°; C6-C7-O8-H37 174°; C6-C7-C9-C10 45°; C11-C12-C15-F16 -174°; C7 on C9 equatorial; C13 on C12 axial; C15 on C12 equatorial | 2.61